Dissociation curves (calculated, gas phase, molecules kept rigid in the shapes that they have in contact, zero with the same shapes far apart, machine-learned potential, ±0.1 kcal/mol)

**COCC(C)C and F (hydrogen fluoride), O···H**

| distance (Å) | interaction energy (kcal/mol) |
| --- | --- |
| 1.24 | -1.0 |
| 1.44 | -9.6 |
| 1.64 | -11.3 |
| 1.84 | -10.4 |
| 2.04 | -8.8 |
| 2.34 | -6.4 |
| 2.64 | -4.6 |
| 3.14 | -2.6 |
| 3.64 | -1.6 |
| 4.64 | -0.7 |
| 5.64 | -0.3 |
| 7.64 | -0.1 |

**CC(C)=O (acetone) and C1=CCC=C1 (cyclopentadiene), C···C**

| distance (Å) | interaction energy (kcal/mol) |
| --- | --- |
| 2.95 | -2.1 |
| 3.15 | -4.0 |
| 3.35 | -4.4 |
| 3.55 | -4.2 |
| 3.75 | -3.7 |
| 4.05 | -2.8 |
| 4.35 | -2.1 |
| 4.85 | -1.3 |
| 5.35 | -0.8 |
| 6.35 | -0.4 |
| 7.35 | -0.2 |
| 9.35 | -0.1 |

**CCCP(C)C and C=C (ethylene), P···C**

| distance (Å) | interaction energy (kcal/mol) |
| --- | --- |
| 3.54 | -1.3 |
| 3.74 | -2.0 |
| 3.94 | -2.2 |
| 4.14 | -2.0 |
| 4.34 | -1.8 |
| 4.64 | -1.4 |
| 4.94 | -1.1 |
| 5.44 | -0.7 |
| 5.94 | -0.4 |
| 6.94 | -0.2 |
| 7.94 | -0.1 |
| 9.94 | 0.0 |

**O=C(O)CN[SiH3] and c1ccncc1 (pyridine), Si···N**

| distance (Å) | interaction energy (kcal/mol) |
| --- | --- |
| 2.90 | -5.1 |
| 3.10 | -6.4 |
| 3.30 | -6.7 |
| 3.50 | -6.5 |
| 3.70 | -6.0 |
| 4.00 | -4.9 |
| 4.30 | -3.9 |
| 4.80 | -2.6 |
| 5.30 | -1.7 |
| 6.30 | -0.8 |
| 7.30 | -0.4 |
| 9.30 | -0.2 |

**C#C[C@@H](C)CN and CC#N (acetonitrile), C···N**

| distance (Å) | interaction energy (kcal/mol) |
| --- | --- |
| 2.95 | -3.0 |
| 3.15 | -5.2 |
| 3.35 | -5.7 |
| 3.55 | -5.4 |
| 3.75 | -4.8 |
| 4.05 | -3.8 |
| 4.35 | -3.0 |
| 4.85 | -1.9 |
| 5.35 | -1.3 |
| 6.35 | -0.6 |
| 7.35 | -0.3 |
| 9.35 | -0.1 |

**N=C=NCCl and CC=O (acetaldehyde), C···C**

| distance (Å) | interaction energy (kcal/mol) |
| --- | --- |
| 2.87 | -2.6 |
| 3.07 | -4.9 |
| 3.27 | -5.4 |
| 3.47 | -5.1 |
| 3.67 | -4.5 |
| 3.97 | -3.5 |
| 4.27 | -2.7 |
| 4.77 | -1.7 |
| 5.27 | -1.1 |
| 6.27 | -0.5 |
| 7.27 | -0.3 |
| 9.27 | -0.1 |